## Bonds broken and formed (calculated, gas phase, 298.15 K, bond dissociation enthalpies in kJ/mol, ±2 kJ/mol)

CC(C)(C)CC(=O)NCS + chlorine, ClCl -> hydrogen chloride, Cl + CC(C)(C)C(Cl)C(=O)NCS; broken H-C in CC(C)(C)CC(=O)NCS 398.3, Cl-Cl in chlorine, ClCl 242.0; formed H-Cl in hydrogen chloride, Cl 431.1, C-Cl in CC(C)(C)C(Cl)C(=O)NCS 329.3; ΔH 640.3 - 760.4 = -120.1 kJ/mol